Geometry (calculated, gas phase, Å, at the energy minimum):

29
C11H17N
H -0.733 -1.048 -2.249
C 1.401 0.575 -2.554
H -3.446 -0.912 3.566
C 0.037 -0.693 1.650
H 3.308 2.554 -2.789
H 2.444 0.366 -2.302
C 0.523 0.374 -1.353
C -2.501 -0.789 3.059
H 0.674 1.169 2.404
C -1.207 -0.131 0.987
H 0.755 0.958 -0.473
H 0.481 -2.416 0.466
H 0.327 2.284 -3.440
N -1.456 -0.651 -0.348
C 2.322 2.834 -3.139
H 1.729 -0.285 2.842
H 1.122 -2.481 2.111
H -0.604 -2.736 1.815
C 0.274 -2.165 1.508
C 1.307 1.973 -3.093
C -0.523 -0.464 -1.360
H 2.197 3.835 -3.525
C -2.457 -0.362 1.799
C 0.857 0.104 2.334
H -1.886 -1.562 -0.353
H -1.599 -1.011 3.614
H 1.108 -0.134 -3.332
H -3.377 -0.138 1.271
H -1.075 0.952 0.882
SMILES: C=CC/C=C/N[C@@H](C=C)C(=C)C

25
C9H12F3N
H -1.235 -1.532 -3.053
H -0.110 0.365 -4.055
H -1.147 1.549 2.870
H 3.308 -0.516 0.721
C 0.866 1.690 1.899
H 0.338 0.213 -0.207
C 2.671 0.355 0.776
C -0.583 1.284 1.988
H -2.271 0.359 1.137
C -0.323 0.354 -2.997
F 0.381 -2.398 -0.512
C -0.941 -0.687 -2.445
H 1.129 2.252 2.797
C -1.226 0.616 1.023
H -2.373 -0.699 -0.866
F -1.539 -3.129 -1.176
F -1.317 -2.326 0.810
H 2.779 1.102 -0.001
C -0.935 -2.171 -0.460
H -0.034 1.212 -2.409
C 1.794 0.515 1.767
H 1.704 -0.252 2.528
H 1.025 2.363 1.050
C -1.289 -0.779 -0.982
N -0.672 0.258 -0.203
SMILES: C=CC/C=C\N[C@@H](C=C)C(F)(F)F

24
C9H13NO
C 2.030 -0.774 -0.631
H 2.259 1.354 -0.787
C -1.241 -0.269 0.960
H -1.655 -1.920 4.003
C 0.476 1.683 -2.664
H 2.712 -1.608 -0.704
C 2.298 0.472 -1.434
O -1.956 1.874 0.137
H 0.483 2.492 -1.944
C 0.973 -0.897 0.185
H -2.226 -2.435 2.323
C -1.712 -1.714 2.944
H -3.202 0.728 1.231
C 1.309 0.648 -2.552
N 0.039 0.102 0.420
H -0.631 0.091 3.040
H 3.307 0.425 -1.846
H -0.235 1.751 -3.475
H -1.704 -1.119 0.431
H 0.824 -1.801 0.761
C -2.215 0.878 0.764
C -1.165 -0.620 2.419
H 1.268 -0.151 -3.284
H -0.037 0.810 -0.297
SMILES: C=CC/C=C\N[C@@H](C=C)C=O